# Geometry and vibrations, calculated (isolated molecules, Å, at the energy minimum)

## O=C(N[C@H]1COC[C@@H]2NCC[C@H]21)C1CCCCC1, C14H24N2O2

Harmonic vibrations (cm^-1): 9, 35, 57, 63, 88, 118, 146, 163, 204, 222, 278, 282, 302, 333, 349, 385, 413, 426, 436, 459, 486, 502, 547, 556, 608, 624, 647, 740, 779, 797, 807, 823, 845, 865, 884, 886, 891, 894, 936, 944, 952, 959, 994, 1022, 1028, 1037, 1046, 1059, 1062, 1092, 1110, 1117, 1134, 1138, 1144, 1156, 1173, 1183, 1196, 1216, 1222, 1237, 1259, 1265, 1283, 1296, 1297, 1306, 1315, 1316, 1332, 1345, 1354, 1359, 1364, 1382, 1385, 1387, 1391, 1394, 1398, 1407, 1414, 1426, 1450, 1479, 1490, 1494, 1495, 1498, 1500, 1510, 1511, 1534, 1540, 1728, 2947, 3003, 3007, 3011, 3012, 3013, 3020, 3024, 3032, 3042, 3046, 3062, 3071, 3075, 3077, 3080, 3085, 3094, 3102, 3108, 3110, 3127, 3557, 3634
Zero-point energy: 995.0 kJ/mol
Entropy at 298.15 K (vibrations below 60 cm^-1 counted as 60): 539.5 J/(mol K)
Rotational constants (GHz): 0.852, 0.234, 0.205

42
O=C(N[C@H]1COC[C@@H]2NCC[C@H]21)C1CCCCC1 C14H24N2O2
O -0.2678 -0.4804 1.7956
C -0.5830 -0.4634 0.6156
N 0.3265 -0.2099 -0.3611
C 1.7253 0.0302 -0.0700
C 2.5746 -0.4541 -1.2436
O 2.3430 0.3090 -2.4184
C 2.7151 1.6770 -2.2537
C 1.8532 2.2743 -1.1630
N 2.1678 3.6354 -0.7537
C 1.6786 3.7886 0.6444
C 1.2950 2.3719 1.1152
C 2.0573 1.5029 0.1283
C -2.0082 -0.6980 0.1209
C -2.9741 -0.9023 1.2882
C -2.7973 -2.2562 1.9719
C -2.8720 -3.4035 0.9705
C -1.8566 -3.2085 -0.1505
C -2.0919 -1.8786 -0.8580
H 0.0298 -0.1605 -1.3202
H 1.9695 -0.5423 0.8249
H 3.6331 -0.3982 -0.9661
H 2.3290 -1.4831 -1.4988
H 3.7730 1.7576 -1.9789
H 2.5641 2.1506 -3.2219
H 0.8034 2.1585 -1.4725
H 1.7406 4.3179 -1.3622
H 2.4778 4.2015 1.2596
H 0.8300 4.4710 0.7013
H 1.5560 2.1858 2.1542
H 0.2237 2.2001 1.0043
H 3.1259 1.5627 0.3671
H -2.2930 0.2131 -0.4159
H -3.9918 -0.8296 0.8933
H -2.8444 -0.0994 2.0128
H -1.8288 -2.2726 2.4720
H -3.5618 -2.3767 2.7411
H -2.7026 -4.3557 1.4748
H -3.8758 -3.4475 0.5353
H -1.9161 -4.0262 -0.8703
H -0.8458 -3.2246 0.2691
H -1.3883 -1.7546 -1.6829
H -3.0928 -1.8821 -1.2986

## O=C(N[C@H]1COC[C@@H]2NCC[C@@H]21)C1CCCCC1, C14H24N2O2

Harmonic vibrations (cm^-1): 14, 27, 36, 53, 66, 110, 152, 178, 201, 208, 242, 275, 285, 308, 362, 372, 404, 415, 442, 446, 461, 491, 505, 511, 585, 622, 655, 693, 762, 806, 807, 832, 863, 877, 900, 907, 913, 918, 942, 955, 959, 972, 995, 1026, 1042, 1054, 1064, 1074, 1075, 1094, 1121, 1125, 1130, 1140, 1160, 1167, 1181, 1190, 1211, 1217, 1237, 1249, 1258, 1265, 1286, 1292, 1293, 1302, 1318, 1322, 1328, 1334, 1342, 1350, 1368, 1374, 1378, 1386, 1388, 1390, 1400, 1401, 1414, 1426, 1447, 1489, 1491, 1495, 1496, 1499, 1513, 1518, 1523, 1525, 1549, 1729, 2961, 2969, 2995, 3009, 3017, 3022, 3024, 3026, 3026, 3033, 3037, 3061, 3063, 3073, 3077, 3078, 3083, 3091, 3100, 3102, 3107, 3115, 3536, 3646
Zero-point energy: 994.3 kJ/mol
Entropy at 298.15 K (vibrations below 60 cm^-1 counted as 60): 547.0 J/(mol K)
Rotational constants (GHz): 0.906, 0.195, 0.177

42
O=C(N[C@H]1COC[C@@H]2NCC[C@@H]21)C1CCCCC1 C14H24N2O2
O -0.0788 -2.2832 -0.4470
C 0.4744 -1.2714 -0.0462
N -0.1886 -0.0925 0.0867
C -1.5951 0.0371 -0.2297
C -2.4563 -0.3052 0.9919
O -3.7784 0.2113 0.9010
C -4.1997 0.3790 -0.4409
C -3.4255 1.5285 -1.0680
N -3.4544 1.5002 -2.5278
C -2.3175 2.3156 -2.9477
C -1.2016 1.7800 -2.0572
C -1.9164 1.4325 -0.7357
C 1.9440 -1.2871 0.3400
C 2.1257 -2.1986 1.5585
C 3.6006 -2.3595 1.9079
C 4.2723 -1.0077 2.1247
C 4.0798 -0.0996 0.9150
C 2.5989 0.0701 0.5853
H 0.2957 0.7014 0.4652
H -1.7916 -0.6819 -1.0251
H -2.4805 -1.3904 1.1216
H -2.0106 0.1421 1.8816
H -5.2669 0.5894 -0.4028
H -4.0510 -0.5333 -1.0268
H -3.8127 2.4731 -0.6639
H -4.3293 1.8510 -2.8943
H -2.4738 3.3857 -2.7527
H -2.1177 2.1851 -4.0094
H -0.3935 2.4973 -1.9264
H -0.7826 0.8741 -2.4956
H -1.6729 2.1542 0.0481
H 2.4450 -1.7651 -0.5076
H 1.5942 -1.7581 2.4092
H 1.6637 -3.1628 1.3516
H 3.7064 -2.9821 2.7971
H 4.1042 -2.8846 1.0910
H 3.8362 -0.5264 3.0056
H 5.3351 -1.1406 2.3304
H 4.5890 -0.5354 0.0505
H 4.5358 0.8750 1.0939
H 2.4792 0.7169 -0.2869
H 2.1148 0.5661 1.4350

## O=C(N[C@H]1COCCCO1)c1nnco1, C8H11N3O4

Harmonic vibrations (cm^-1): 38, 42, 58, 76, 126, 164, 197, 232, 236, 293, 327, 350, 390, 469, 503, 560, 567, 616, 652, 675, 730, 777, 801, 838, 870, 889, 893, 912, 967, 980, 990, 1006, 1020, 1056, 1069, 1136, 1143, 1148, 1166, 1180, 1209, 1262, 1268, 1284, 1312, 1333, 1336, 1380, 1396, 1398, 1404, 1420, 1424, 1482, 1502, 1509, 1520, 1535, 1556, 1585, 1776, 3019, 3028, 3046, 3050, 3088, 3107, 3111, 3116, 3118, 3302, 3594
Zero-point energy: 542.0 kJ/mol
Entropy at 298.15 K (vibrations below 60 cm^-1 counted as 60): 477.4 J/(mol K)
Rotational constants (GHz): 1.319, 0.325, 0.298

26
O=C(N[C@H]1COCCCO1)c1nnco1 C8H11N3O4
O -0.6407 2.5190 1.5864
C 0.0861 2.0192 0.7551
N -0.1797 0.9173 0.0185
C -1.3584 0.1202 0.2441
C -1.7448 -0.5208 -1.0816
O -0.6284 -1.1685 -1.6581
C -0.5287 -2.5560 -1.3655
C -0.7301 -2.9000 0.1081
C -0.2273 -1.8307 1.0681
O -1.1872 -0.8046 1.2910
C 1.4204 2.6056 0.4320
N 2.3207 2.1201 -0.3554
N 3.3904 3.0177 -0.3180
C 3.0205 3.9506 0.4898
O 1.7886 3.7669 1.0089
H 0.5103 0.5967 -0.6440
H -2.1485 0.7836 0.5905
H -2.5805 -1.2070 -0.9324
H -2.0530 0.2637 -1.7722
H -1.2407 -3.1121 -1.9823
H 0.4764 -2.8271 -1.6830
H -1.7827 -3.0744 0.3331
H -0.2077 -3.8377 0.3080
H -0.0625 -2.2650 2.0510
H 0.7197 -1.4037 0.7252
H 3.5677 4.8272 0.7827